Calculated electron affinities of radicals (isolated molecules, 298.15 K, machine-learned potential, ±0.4 kcal/mol)

radical,anion,electron affinity (kcal/mol)
[N-]=[N+]=CC(=O)[CH]F,[N-]=[N+]=CC(=O)[CH-]F,44.6